Bond dissociation enthalpies of O=C(O)N1CCC(Cl)CC1 (computed, isolated molecules, 298.15 K, ±0.02 eV):

bond: radicals formed | bond dissociation enthalpy (eV)
- O-H: [O]C(=O)N1CCC(Cl)CC1 + hydrogen atom ([H]) | 4.675
- C-O: O=[C]N1CCC(Cl)CC1 + hydroxyl radical ([OH]) | 4.665
- C-H: O=C(O)N1C[CH]C(Cl)CC1 + hydrogen atom ([H]) | 4.313
- C-N: O=[C]O + ClC1CC[N]CC1 | 4.218
- C-H: O=C(O)N1CC[C](Cl)CC1 + hydrogen atom ([H]) | 4.184
- C-H: O=C(O)N1[CH]CC(Cl)CC1 + hydrogen atom ([H]) | 4.087
- C-Cl: O=C(O)N1CC[CH]CC1 + chlorine atom ([Cl]) | 3.699